**Computed conformers (isolated molecules, atoms numbered as in the SMILES, hydrogens last, machine-learned potential, ±0.004 eV)**

CC/C=C/OP(=O)(O)O:

conformer  shape                                                                                         relative energy (eV)
1          C1-C2-C3-C4 117°; C3-C4-O5-P6 -158°; C4-O5-P6-O7 -39°; O5-P6-O8-H17 92°; O5-P6-O9-H18 -154°   0.000
2          C1-C2-C3-C4 -1°; C3-C4-O5-P6 -155°; C4-O5-P6-O7 -40°; O5-P6-O8-H17 90°; O5-P6-O9-H18 -152°    0.011
3          C1-C2-C3-C4 119°; C3-C4-O5-P6 -41°; C4-O5-P6-O7 61°; O5-P6-O8-H17 147°; O5-P6-O9-H18 -115°    0.026
4          C1-C2-C3-C4 119°; C3-C4-O5-P6 174°; C4-O5-P6-O7 -178°; O5-P6-O8-H17 -100°; O5-P6-O9-H18 163°  0.053
5          C1-C2-C3-C4 0°; C3-C4-O5-P6 175°; C4-O5-P6-O7 -178°; O5-P6-O8-H17 -100°; O5-P6-O9-H18 166°    0.063

COC/C=C\OP(=O)(O)O:

conformer  shape                                                                                                                        relative energy (eV)
1          C1-O2-C3-C4 177°; O2-C3-C4-C5 -76°; C4-C5-O6-P7 105°; C5-O6-P7-O8 -176°; O6-P7-O9-H18 108°; hydrogen bond O10-H···O2 1.69 Å  0.000
2          C1-O2-C3-C4 62°; O2-C3-C4-C5 73°; C4-C5-O6-P7 -99°; C5-O6-P7-O8 -28°; O6-P7-O9-H18 105°; hydrogen bond O10-H···O2 1.69 Å     0.011
3          C1-O2-C3-C4 -175°; O2-C3-C4-C5 89°; C4-C5-O6-P7 -41°; C5-O6-P7-O8 94°; O6-P7-O9-H18 81°; hydrogen bond O9-H···O2 1.70 Å      0.035
4          C1-O2-C3-C4 -176°; O2-C3-C4-C5 -78°; C4-C5-O6-P7 107°; C5-O6-P7-O8 40°; O6-P7-O9-H18 78°; hydrogen bond O10-H···O2 1.71 Å    0.081
5          C1-O2-C3-C4 64°; O2-C3-C4-C5 79°; C4-C5-O6-P7 -5°; C5-O6-P7-O8 68°; O6-P7-O9-H18 65°; hydrogen bond O10-H···O2 1.66 Å        0.121

CP(C)/C=C/OP(=O)(O)O:

conformer  shape                                                                                          relative energy (eV)
1          C1-P2-C4-C5 -129°; C4-C5-O6-P7 166°; C5-O6-P7-O8 37°; O6-P7-O9-H19 -94°; O6-P7-O10-H20 154°    0.000
2          C1-P2-C4-C5 -130°; C4-C5-O6-P7 -162°; C5-O6-P7-O8 -41°; O6-P7-O9-H19 95°; O6-P7-O10-H20 -155°  0.000
3          C1-P2-C4-C5 -131°; C4-C5-O6-P7 -25°; C5-O6-P7-O8 56°; O6-P7-O9-H19 152°; O6-P7-O10-H20 -106°   0.014
4          C1-P2-C4-C5 132°; C4-C5-O6-P7 169°; C5-O6-P7-O8 30°; O6-P7-O9-H19 -51°; O6-P7-O10-H20 -88°     0.047

CP(C)/C=C\OP(=O)(O)O:

conformer  shape                                                                                            relative energy (eV)
1          C1-P2-C4-C5 116°; C4-C5-O6-P7 -43°; C5-O6-P7-O8 -28°; O6-P7-O9-H19 -71°; O6-P7-O10-H20 104°      0.000
2          C1-P2-C4-C5 107°; C4-C5-O6-P7 90°; C5-O6-P7-O8 27°; O6-P7-O9-H19 -105°; O6-P7-O10-H20 37°        0.077
3          C1-P2-C4-C5 124°; C4-C5-O6-P7 -59°; C5-O6-P7-O8 -136°; O6-P7-O9-H19 -118°; O6-P7-O10-H20 -52°    0.139
4          C1-P2-C4-C5 64°; C4-C5-O6-P7 -156°; C5-O6-P7-O8 -36°; O6-P7-O9-H19 -150°; O6-P7-O10-H20 86°      0.140
5          C1-P2-C4-C5 -166°; C4-C5-O6-P7 -170°; C5-O6-P7-O8 -12°; O6-P7-O9-H19 -107°; O6-P7-O10-H20 -173°  0.171

N#C/C=C/OP(=O)(O)O:

conformer  shape                                                                        relative energy (eV)
1          C3-C4-O5-P6 167°; C4-O5-P6-O7 34°; O5-P6-O8-H12 -93°; O5-P6-O9-H13 155°      0.000
2          C3-C4-O5-P6 23°; C4-O5-P6-O7 -51°; O5-P6-O8-H12 99°; O5-P6-O9-H13 -150°      0.023
3          C3-C4-O5-P6 -180°; C4-O5-P6-O7 -178°; O5-P6-O8-H12 168°; O5-P6-O9-H13 -101°  0.052

N#C/C=C\OP(=O)(O)O:

conformer  shape                                                                                                   relative energy (eV)
1          C3-C4-O5-P6 170°; C4-O5-P6-O7 32°; O5-P6-O8-H12 152°; O5-P6-O9-H13 -87°                                 0.000
2          C3-C4-O5-P6 55°; C4-O5-P6-O7 19°; O5-P6-O8-H12 -171°; O5-P6-O9-H13 85°; hydrogen bond O9-H···N1 2.15 Å  0.002
3          C3-C4-O5-P6 169°; C4-O5-P6-O7 23°; O5-P6-O8-H12 -56°; O5-P6-O9-H13 -80°                                 0.010
4          C3-C4-O5-P6 60°; C4-O5-P6-O7 19°; O5-P6-O8-H12 77°; O5-P6-O9-H13 83°; hydrogen bond O8-H···N1 2.09 Å    0.012
5          C3-C4-O5-P6 -174°; C4-O5-P6-O7 -179°; O5-P6-O8-H12 -156°; O5-P6-O9-H13 96°                              0.079